Bond dissociation enthalpy by substituent (computed, gas phase, 298.15 K, ±3 kJ/mol):

| substituent | molecule | product | bond dissociation enthalpy (kJ/mol) |
| --- | --- | --- | --- |
| benzyl | COC(=O)COCOCCc1ccccc1 | COC(=O)COC[O] + [CH2]Cc1ccccc1 | 363 |
| H | COCOCC(=O)OC | [CH3] + COC(=O)COC[O] | 345 |
| trifluoromethyl | COC(=O)COCOCC(F)(F)F | COC(=O)COC[O] + [CH2]C(F)(F)F | 354 |
| methylsulfinyl | COC(=O)COCOCS(C)=O | COC(=O)COC[O] + [CH2]S(C)=O | 344 |
| methylthio | COC(=O)COCOCSC | COC(=O)COC[O] + [CH2]SC | 321 |
| carboxymethyl | COC(=O)COCOCCC(=O)O | COC(=O)COC[O] + [CH2]CC(=O)O | 352 |

| substituent | molecule | product | bond dissociation enthalpy (kJ/mol) |
| --- | --- | --- | --- |
| mercapto | C#CC(C)CS | C#C[CH]C + [CH2]S | 301 |
| cyano | C#CC(C)CC#N | C#C[CH]C + [CH2]C#N | 297 |
| fluoro | C#CC(C)CF | C#C[CH]C + [CH2]F | 334 |
| methyl | C#CC(C)CC | C#C[CH]C + [CH2]C | 323 |
| methoxy | C#CC(C)COC | C#C[CH]C + [CH2]OC | 313 |
| acetoxy | C#CC(C)COC(C)=O | C#C[CH]C + [CH2]OC(C)=O | 324 |
| dimethylamino | C#CC(C)CN(C)C | C#C[CH]C + [CH2]N(C)C | 289 |
| cyclopropyl | C#CC(C)CC1CC1 | C#C[CH]C + [CH2]C1CC1 | 314 |
| ethynyl | C#CCC(C)C#C | C#C[CH2] + C#C[CH]C | 280 |
| hydroxy | C#CC(C)CO | C#C[CH]C + [CH2]O | 318 |
| formyl | C#CC(C)CC=O | C#C[CH]C + [CH2]C=O | 296 |
| nitro | C#CC(C)C[N+](=O)[O-] | C#C[CH]C + [CH2][N+](=O)[O-] | 326 |

| substituent | molecule | product | bond dissociation enthalpy (kJ/mol) |
| --- | --- | --- | --- |
| methoxycarbonyl | COC(=O)c1cccc(C(=O)NCF)c1 | COC(=O)c1c[c]cc(C(=O)NCF)c1 + [H] | 474 |
| hydroxymethyl | O=C(NCF)c1cccc(CO)c1 | O=C(NCF)c1c[c]cc(CO)c1 + [H] | 472 |
| acetyl | CC(=O)c1cccc(C(=O)NCF)c1 | CC(=O)c1c[c]cc(C(=O)NCF)c1 + [H] | 474 |
| vinyl | C=Cc1cccc(C(=O)NCF)c1 | C=Cc1c[c]cc(C(=O)NCF)c1 + [H] | 473 |
| cyclopropyl | O=C(NCF)c1cccc(C2CC2)c1 | O=C(NCF)c1c[c]cc(C2CC2)c1 + [H] | 472 |
| methylthio | CSc1cccc(C(=O)NCF)c1 | CSc1c[c]cc(C(=O)NCF)c1 + [H] | 472 |
| dimethylamino | CN(C)c1cccc(C(=O)NCF)c1 | CN(C)c1c[c]cc(C(=O)NCF)c1 + [H] | 471 |
| carbamoyl | NC(=O)c1cccc(C(=O)NCF)c1 | NC(=O)c1c[c]cc(C(=O)NCF)c1 + [H] | 474 |
| acetoxy | CC(=O)Oc1cccc(C(=O)NCF)c1 | CC(=O)Oc1c[c]cc(C(=O)NCF)c1 + [H] | 474 |
| chloro | O=C(NCF)c1cccc(Cl)c1 | O=C(NCF)c1c[c]cc(Cl)c1 + [H] | 474 |
| benzyl | O=C(NCF)c1cccc(Cc2ccccc2)c1 | O=C(NCF)c1c[c]cc(Cc2ccccc2)c1 + [H] | 472 |
| nitro | O=C(NCF)c1cccc([N+](=O)[O-])c1 | O=C(NCF)c1c[c]cc([N+](=O)[O-])c1 + [H] | 476 |